**Computed tautomers (gas phase, 298.15 K, ±0.5 kcal/mol)**

tautomer A	tautomer B	ΔH (A to B) (kcal/mol)	ΔG (A to B) (kcal/mol)	B at equilibrium (%)
C=C(O)N1CCC(C#N)CC1=O	CC(=O)N1CCC(C#N)CC1=O	-17.1	-17.8	>99
CC(=O)N1CCC(C#N)C=C1O	CC(=O)N1CCC(C#N)CC1=O	-13.8	-14.3	>99
C=C(O)N1CCC(C#N)C=C1O	CC(=O)N1CCC(C#N)CC1=O	-39.4	-40.0	>99